**Computed electron affinities of radicals (gas phase, 298.15 K, machine-learned potential, ±0.6 kcal/mol)**

{"radical": "CCOc1cc([NH])cc(C(C)(C)C)n1", "anion": "CCOc1cc([NH-])cc(C(C)(C)C)n1", "electron_affinity_kcal_per_mol": 52.3}
{"radical": "N#CN1CSCCC1C=NC1=C[N]C=C1", "anion": "N#CN1CSCCC1C=Nc1cc[n-]c1", "electron_affinity_kcal_per_mol": 60.7}
{"radical": "CC(=O)OCOC(=O)[CH]P(=O)(O)O", "anion": "CC(=O)OCOC(=O)[CH-]P(=O)(O)O", "electron_affinity_kcal_per_mol": 77.1}
{"radical": "CC(=O)OCOC(=O)CP([O])(=O)O", "anion": "CC(=O)OCOC(=O)CP(=O)([O-])O", "electron_affinity_kcal_per_mol": 108.3}